Computed conformers (isolated molecules, atoms numbered as in the SMILES, hydrogens last, machine-learned potential, ±0.1 kcal/mol)

CC(C)(C)[C@@H]1CC[C@@H](C#N)[C@@H](C=O)C1:

| conformer | shape | relative energy (kcal/mol) |
| --- | --- | --- |
| 1 | C1-C2-C5-C6 -177°; C8-C11-C12-O13 138°; C2 on C5 equatorial; C9 on C8 equatorial; C12 on C11 axial | 0.00 |
| 2 | C1-C2-C5-C6 63°; C8-C11-C12-O13 6°; C2 on C5 equatorial; C9 on C8 equatorial; C12 on C11 axial | 0.81 |
| 3 | C1-C2-C5-C6 54°; C8-C11-C12-O13 -11° | 4.51 |
| 4 | C1-C2-C5-C6 -168°; C8-C11-C12-O13 139° | 4.93 |

CC(C)(C)[C@@H]1CC[C@@H](C#N)[C@H](C=O)C1:

| conformer | shape | relative energy (kcal/mol) |
| --- | --- | --- |
| 1 | C1-C2-C5-C6 -58°; C8-C11-C12-O13 -17°; C2 on C5 equatorial; C9 on C8 equatorial; C12 on C11 equatorial | 0.00 |
| 2 | C1-C2-C5-C6 -58°; C8-C11-C12-O13 151°; C2 on C5 equatorial; C9 on C8 equatorial; C12 on C11 equatorial | 1.07 |
| 3 | C1-C2-C5-C6 -168°; C8-C11-C12-O13 -2° | 3.39 |
| 4 | C1-C2-C5-C6 -66°; C8-C11-C12-O13 -11° | 4.19 |
| 5 | C1-C2-C5-C6 -168°; C8-C11-C12-O13 -125° | 4.80 |